Effects of one substituent, calculated (isolated molecules, 298.15 K, ±2 kJ/mol)

Bond dissociation enthalpy:

substituent	molecule	product	bond dissociation enthalpy (kJ/mol)
ethyl	CCN1CCOC(C(=O)O)C1	CCN1C[CH]OC(C(=O)O)C1 + [H]	411.5
hydroxymethyl	O=C(O)C1CN(CO)CCO1	O=C(O)C1CN(CO)C[CH]O1 + [H]	412.0
chloro	O=C(O)C1CN(Cl)CCO1	O=C(O)C1CN(Cl)C[CH]O1 + [H]	412.6
methylthio	CSN1CCOC(C(=O)O)C1	CSN1C[CH]OC(C(=O)O)C1 + [H]	413.1
methylsulfonyl	CS(=O)(=O)N1CCOC(C(=O)O)C1	CS(=O)(=O)N1C[CH]OC(C(=O)O)C1 + [H]	414.4

substituent	molecule	product	bond dissociation enthalpy (kJ/mol)
H	C#CCC(C)OC(C)=O	C#CCC([CH2])OC(C)=O + [H]	432.6
methylthio	C#CCC(C)OC(=O)CSC	C#CCC([CH2])OC(=O)CSC + [H]	432.5
formyl	C#CCC(C)OC(=O)CC=O	C#CCC([CH2])OC(=O)CC=O + [H]	434.3
2-thienyl	C#CCC(C)OC(=O)Cc1cccs1	C#CCC([CH2])OC(=O)Cc1cccs1 + [H]	432.0
acetoxy	C#CCC(C)OC(=O)COC(C)=O	C#CCC([CH2])OC(=O)COC(C)=O + [H]	431.9

Proton affinity:

substituent	molecule	product	proton affinity (kJ/mol)
tert-butyl	CC(C)(C)c1cc(C=O)on1	CC(C)(C)c1cc(C=O)o[nH+]1	861.7
isopropyl	CC(C)c1cc(C=O)on1	CC(C)c1cc(C=O)o[nH+]1	854.0
nitro	O=Cc1cc([N+](=O)[O-])no1	O=Cc1cc([N+](=O)[O-])[nH+]o1	758.7
dimethylamino	CN(C)c1cc(C=O)on1	CN(C)c1cc(C=O)o[nH+]1	893.9
2-thienyl	O=Cc1cc(-c2cccs2)no1	O=Cc1cc(-c2cccs2)[nH+]o1	858.0